Acidities, calculated (gas phase, 298.15 K, from a machine-learned potential, ±0.02 eV):

CC(=O)OCC(=O)c1cccc(CN)c1:

ion formed: atom | deprotonation enthalpy (eV)
[CH2-]C(=O)OCC(=O)c1cccc(CN)c1: C | 15.539
CC(=O)OCC(=O)c1cccc(C[NH-])c1: N | 16.491

O=C(O)C1CCCCN1:

O=C([O-])C1CCCCN1: O | 14.804
O=C(O)[C-]1CCCCN1: C | 15.946

C=Cc1cccc(C(C)=O)n1:

C=Cc1cccc(C([CH2-])=O)n1: C | 15.685

O=C(NC1CCCCC1)c1ccccc1:

O=C([N-]C1CCCCC1)c1ccccc1: N | 15.248

CC(=O)NC1CCC(C(F)(F)F)CC1:

CC(=O)[N-]C1CCC(C(F)(F)F)CC1: N | 15.298
[CH2-]C(=O)NC1CCC(C(F)(F)F)CC1: C | 16.121

CC(C)c1cc2cccc(C(F)(F)F)c2[nH]1:

CC(C)c1cc2cccc(C(F)(F)F)c2[n-]1: N | 14.841

O=CCC(O)Cc1ccccc1:

O=C[CH-]C(O)Cc1ccccc1: C | 15.257
O=CCC([O-])Cc1ccccc1: O | 15.666

NC1CC(=O)NC1=O:

NC1CC(=O)[N-]C1=O: N | 14.746
NC1[CH-]C(=O)NC1=O: C | 15.411
N[C-]1CC(=O)NC1=O: C | 15.589
[NH-]C1CC(=O)NC1=O: N | 16.266

NN1CCN(O)CC1:

NN1CCN([O-])CC1: O | 16.154
[NH-]N1CCN(O)CC1: N | 16.840

CC(=O)NC(Cl)c1ccns1:

CC(=O)[N-]C(Cl)c1ccns1: N | 14.605

NC(=O)CSSCC=O:

NC(=O)CSS[CH-]C=O: C | 14.345
NC(=O)[CH-]SSCC=O: C | 14.969
[NH-]C(=O)CSSCC=O: N | 15.157